# Computed heats of reaction (gas phase, 298.15 K, machine-learned potential, ±0.7 kcal/mol)

{"reaction": "BrCNc1ccccc1 + O[N+](=O)[O-] -> O=[N+]([O-])c1ccc(NCBr)cc1 + O", "type": "nitration of the aromatic ring with nitric acid", "delta_h_kcal_per_mol": -31.4, "gibbs_energy_of_reaction_kcal_per_mol": -29.8}
{"reaction": "BrCNc1ccccc1 + O[N+](=O)[O-] -> O=[N+]([O-])c1ccccc1NCBr + O", "type": "nitration of the aromatic ring with nitric acid", "delta_h_kcal_per_mol": -30.9, "gibbs_energy_of_reaction_kcal_per_mol": -29.0}
{"reaction": "BrCNc1ccccc1 + N -> NCNc1ccccc1 + Br", "type": "exchange of bromine for amino", "delta_h_kcal_per_mol": 5.3, "gibbs_energy_of_reaction_kcal_per_mol": 5.9}
{"reaction": "BrCNc1ccccc1 + Cl -> ClCNc1ccccc1 + Br", "type": "exchange of bromine for chlorine", "delta_h_kcal_per_mol": 2.6, "gibbs_energy_of_reaction_kcal_per_mol": 2.6}
{"reaction": "Cc1ccc(C(N)(O)CC2CCC2)cc1 + [H][H] -> CCC(C)CC(N)(O)c1ccc(C)cc1", "type": "opening of the four-membered ring with hydrogen", "delta_h_kcal_per_mol": -31.8, "gibbs_energy_of_reaction_kcal_per_mol": -24.4}
{"reaction": "Cc1ccc(C(N)(O)CC2CCC2)cc1 + ClCl -> Cc1ccc(C(N)(O)CC2CCC2)cc1Cl + Cl", "type": "chlorination of the aromatic ring", "delta_h_kcal_per_mol": -30.2, "gibbs_energy_of_reaction_kcal_per_mol": -28.9}
{"reaction": "Cc1ccc(C(N)(O)CC2CCC2)cc1 + O[N+](=O)[O-] -> Cc1ccc(C(N)(O)CC2CCC2)c([N+](=O)[O-])c1 + O", "type": "nitration of the aromatic ring with nitric acid", "delta_h_kcal_per_mol": -25.8, "gibbs_energy_of_reaction_kcal_per_mol": -23.8}
{"reaction": "Cc1ccc(C(N)(O)CC2CCC2)cc1 + ClCl -> Cc1ccc(C(N)(O)CC2CCC2)c(Cl)c1 + Cl", "type": "chlorination of the aromatic ring", "delta_h_kcal_per_mol": -28.1, "gibbs_energy_of_reaction_kcal_per_mol": -26.8}
{"reaction": "C=Cc1ccc2c(C3CC3)c[nH]c2c1 + [H][H] -> C=Cc1ccc2c(CCC)c[nH]c2c1", "type": "opening of the three-membered ring with hydrogen", "delta_h_kcal_per_mol": -35.9, "gibbs_energy_of_reaction_kcal_per_mol": -28.0}
{"reaction": "C=Cc1ccc2c(C3CC3)c[nH]c2c1 + [H][H] -> CCc1ccc2c(C3CC3)c[nH]c2c1", "type": "hydrogenation of the C=C bond", "delta_h_kcal_per_mol": -27.6, "gibbs_energy_of_reaction_kcal_per_mol": -19.1}
{"reaction": "C=Cc1ccc2c(C3CC3)c[nH]c2c1 + ClCl -> C=Cc1ccc2c(C3CC3)c(Cl)[nH]c2c1 + Cl", "type": "chlorination of the aromatic ring", "delta_h_kcal_per_mol": -27.9, "gibbs_energy_of_reaction_kcal_per_mol": -27.5}
{"reaction": "C=Cc1ccc2c(C3CC3)c[nH]c2c1 + C=CC=C -> C1=CCC(c2ccc3c(C4CC4)c[nH]c3c2)CC1", "type": "Diels-Alder reaction with 1,3-butadiene", "delta_h_kcal_per_mol": -37.0, "gibbs_energy_of_reaction_kcal_per_mol": -22.0}
{"reaction": "CC(=O)C1CC(Br)CCC1=O + C -> CC + O=CC1CC(Br)CCC1=O", "type": "exchange of groups with methane", "delta_h_kcal_per_mol": 10.6, "gibbs_energy_of_reaction_kcal_per_mol": 9.8}
{"reaction": "CC(=O)C1CC(Br)CCC1=O + CO -> COC(C)(O)C1CC(Br)CCC1=O", "type": "addition of methanol to the carbonyl group", "delta_h_kcal_per_mol": -9.5, "gibbs_energy_of_reaction_kcal_per_mol": 4.4}
{"reaction": "CC(=O)C1CC(Br)CCC1=O + C#N -> CC(O)(C#N)C1CC(Br)CCC1=O", "type": "addition of hydrogen cyanide to the carbonyl group", "delta_h_kcal_per_mol": -12.8, "gibbs_energy_of_reaction_kcal_per_mol": -0.4}
{"reaction": "CC(=O)C1CC(Br)CCC1=O + [H][H] -> CC(O)C1CC(Br)CCC1=O", "type": "hydrogenation of the C=O bond", "delta_h_kcal_per_mol": -16.0, "gibbs_energy_of_reaction_kcal_per_mol": -6.2}
{"reaction": "OB(O)c1cccc(Br)c1 + O[N+](=O)[O-] -> O=[N+]([O-])c1ccc(Br)cc1B(O)O + O", "type": "nitration of the aromatic ring with nitric acid", "delta_h_kcal_per_mol": -28.6, "gibbs_energy_of_reaction_kcal_per_mol": -26.8}
{"reaction": "OB(O)c1cccc(Br)c1 + O[N+](=O)[O-] -> O=[N+]([O-])c1c(Br)cccc1B(O)O + O", "type": "nitration of the aromatic ring with nitric acid", "delta_h_kcal_per_mol": -24.8, "gibbs_energy_of_reaction_kcal_per_mol": -23.0}
{"reaction": "OB(O)c1cccc(Br)c1 + ClCl -> OB(O)c1cc(Cl)cc(Br)c1 + Cl", "type": "chlorination of the aromatic ring", "delta_h_kcal_per_mol": -28.7, "gibbs_energy_of_reaction_kcal_per_mol": -28.3}
{"reaction": "OB(O)c1cccc(Br)c1 + ClCl -> OB(O)c1cccc(Br)c1Cl + Cl", "type": "chlorination of the aromatic ring", "delta_h_kcal_per_mol": -28.1, "gibbs_energy_of_reaction_kcal_per_mol": -27.1}
{"reaction": "C#CCC(=O)NCOC + ClCl -> C#CC(Cl)C(=O)NCOC + Cl", "type": "chlorination of a saturated carbon", "delta_h_kcal_per_mol": -22.6, "gibbs_energy_of_reaction_kcal_per_mol": -21.8}
{"reaction": "C#CCC(=O)NCOC + C -> C#CCC + COCNC=O", "type": "exchange of groups with methane", "delta_h_kcal_per_mol": 10.4, "gibbs_energy_of_reaction_kcal_per_mol": 8.0}
{"reaction": "C#CCC(=O)NCOC + O -> C#CCC(=O)O + COCN", "type": "hydrolysis of the C(=O)-N bond", "delta_h_kcal_per_mol": 7.5, "gibbs_energy_of_reaction_kcal_per_mol": 5.8}
{"reaction": "C#CCC(=O)NCOC + C -> C#CC + COCNC(C)=O", "type": "exchange of groups with methane", "delta_h_kcal_per_mol": 2.0, "gibbs_energy_of_reaction_kcal_per_mol": 0.1}
{"reaction": "COC1COC(Cc2ccccc2)C1 + O[N+](=O)[O-] -> COC1COC(Cc2ccccc2[N+](=O)[O-])C1 + O", "type": "nitration of the aromatic ring with nitric acid", "delta_h_kcal_per_mol": -28.7, "gibbs_energy_of_reaction_kcal_per_mol": -26.7}
{"reaction": "COC1COC(Cc2ccccc2)C1 + ClCl -> COC1(Cl)COC(Cc2ccccc2)C1 + Cl", "type": "chlorination of a saturated carbon", "delta_h_kcal_per_mol": -33.3, "gibbs_energy_of_reaction_kcal_per_mol": -32.2}
{"reaction": "COC1COC(Cc2ccccc2)C1 + ClCl -> COC1COC(Cc2ccc(Cl)cc2)C1 + Cl", "type": "chlorination of the aromatic ring", "delta_h_kcal_per_mol": -29.7, "gibbs_energy_of_reaction_kcal_per_mol": -28.7}
{"reaction": "COC1COC(Cc2ccccc2)C1 + ClCl -> COC1COC(Cl)(Cc2ccccc2)C1 + Cl", "type": "chlorination of a saturated carbon", "delta_h_kcal_per_mol": -35.8, "gibbs_energy_of_reaction_kcal_per_mol": -34.6}